# Calculated vibrations of O=C(CO)[C@@H](O)Cc1ccccc1, C10H12O3 (isolated molecules, harmonic)

Vibrational wavenumbers, cm⁻¹: 29, 42, 77, 98, 144, 188, 221, 266, 343, 367, 389, 403, 422, 443, 492, 522, 524, 589, 628, 686, 722, 769, 815, 832, 870, 898, 941, 969, 996, 1012, 1015, 1019, 1051, 1091, 1118, 1126, 1174, 1179, 1202, 1214, 1230, 1236, 1263, 1312, 1327, 1349, 1364, 1371, 1412, 1458, 1480, 1485, 1489, 1533, 1630, 1653, 1764, 3011, 3057, 3064, 3075, 3122, 3168, 3180, 3190, 3200, 3211, 3724, 3776
Zero-point energy: 128.7 kcal/mol
Entropy at 298.15 K (vibrations below 60 cm^-1 counted as 60): 456.8 J/(mol K)
Rotational constants (GHz): 1.223, 0.580, 0.495